Electron affinities of radicals, calculated (gas phase, 298.15 K, ±0.6 kcal/mol):

| radical | anion | electron affinity (kcal/mol) |
| --- | --- | --- |
| COC(=O)C1C[C](N(C)C)C(=O)O1 | COC(=O)C1C[C-](N(C)C)C(=O)O1 | 32.8 |
| COC(=O)[C]1CC(N(C)C)C(=O)O1 | COC(=O)[C-]1CC(N(C)C)C(=O)O1 | 40.5 |